Conformers of CN(C)[C@@H]1[C@H](NOCC(F)F)OCC[C@@]1(C#N)CO (calculated, isolated molecules, atoms numbered as in the SMILES, hydrogens last, machine-learned potential, ±0.1 kcal/mol):

conformer: shape | energy above the lowest (kcal/mol)
1: C1-N2-C4-C5 82°; C4-C5-N6-O7 177°; C5-N6-O7-C8 -147°; N6-O7-C8-C9 -86°; O7-C8-C9-F10 56°; N2 on C4 axial; N6 on C5 equatorial; C16 on C15 equatorial; C18 on C15 axial | 0.00
2: C1-N2-C4-C5 -93°; C4-C5-N6-O7 169°; C5-N6-O7-C8 -127°; N6-O7-C8-C9 66°; O7-C8-C9-F10 176°; N2 on C4 axial; N6 on C5 equatorial; C16 on C15 equatorial; C18 on C15 axial | 0.32
3: C1-N2-C4-C5 -91°; C4-C5-N6-O7 168°; C5-N6-O7-C8 -130°; N6-O7-C8-C9 64°; O7-C8-C9-F10 176°; N2 on C4 axial; N6 on C5 equatorial; C16 on C15 equatorial; C18 on C15 axial | 0.82
4: C1-N2-C4-C5 38°; C4-C5-N6-O7 155°; C5-N6-O7-C8 126°; N6-O7-C8-C9 -73°; O7-C8-C9-F10 -64° | 2.80
5: C1-N2-C4-C5 65°; C4-C5-N6-O7 172°; C5-N6-O7-C8 -136°; N6-O7-C8-C9 -82°; O7-C8-C9-F10 -58°; hydrogen bond O19-H···N2 2.01 Å | 4.41